Conformers, calculated (isolated molecules, atoms numbered as in the SMILES, hydrogens last, from a machine-learned potential, ±0.1 kcal/mol)

**O=C(/C=C/C[N+](=O)[O-])CCl**

conformer	shape	energy above the lowest (kcal/mol)
1	O1-C2-C3-C4 -2°; C3-C4-C5-N6 122°; C4-C5-N6-O7 -117°; O1-C2-C9-Cl10 -128°	0.00
2	O1-C2-C3-C4 -177°; C3-C4-C5-N6 -125°; C4-C5-N6-O7 -40°; O1-C2-C9-Cl10 -111°	0.06
3	O1-C2-C3-C4 -4°; C3-C4-C5-N6 -2°; C4-C5-N6-O7 -87°; O1-C2-C9-Cl10 128°	0.08
4	O1-C2-C3-C4 179°; C3-C4-C5-N6 -125°; C4-C5-N6-O7 -44°; O1-C2-C9-Cl10 0°	1.22
5	O1-C2-C3-C4 -180°; C3-C4-C5-N6 0°; C4-C5-N6-O7 -90°; O1-C2-C9-Cl10 0°	2.61

**O=C(/C=C\C[N+](=O)[O-])CCl**

conformer	shape	energy above the lowest (kcal/mol)
1	O1-C2-C3-C4 -5°; C3-C4-C5-N6 -173°; C4-C5-N6-O7 -32°; O1-C2-C9-Cl10 131°	0.00
2	O1-C2-C3-C4 2°; C3-C4-C5-N6 179°; C4-C5-N6-O7 20°; O1-C2-C9-Cl10 -128°	0.02
3	O1-C2-C3-C4 6°; C3-C4-C5-N6 171°; C4-C5-N6-O7 28°; O1-C2-C9-Cl10 -135°	0.04
4	O1-C2-C3-C4 -3°; C3-C4-C5-N6 -175°; C4-C5-N6-O7 157°; O1-C2-C9-Cl10 -129°	0.07

**O=C[C@H](c1ccccc1)[C@H]1CO1**

conformer	shape	energy above the lowest (kcal/mol)
1	O1-C2-C3-C4 -145°; C2-C3-C4-C5 -75°; C2-C3-C10-C11 -37°	0.00
2	O1-C2-C3-C4 107°; C2-C3-C4-C5 -55°; C2-C3-C10-C11 -152°	0.30
3	O1-C2-C3-C4 123°; C2-C3-C4-C5 -39°; C2-C3-C10-C11 108°	0.35
4	O1-C2-C3-C4 0°; C2-C3-C4-C5 -54°; C2-C3-C10-C11 -138°	1.27

**NC(=O)n1ncc(OC(=O)n2ncc(CCC[C@H]3CN3)n2)n1**

conformer	shape	energy above the lowest (kcal/mol)
1	H23-N1-C2-O3 -178°; N1-C2-N4-N5 -1°; C6-C7-O8-C9 -17°; C7-O8-C9-O10 0°; O8-C9-N11-N12 -3°	0.00
2	H23-N1-C2-O3 -2°; N1-C2-N4-N5 -1°; C6-C7-O8-C9 -15°; C7-O8-C9-O10 0°; O8-C9-N11-N12 178°	0.12
3	H23-N1-C2-O3 -178°; N1-C2-N4-N5 -1°; C6-C7-O8-C9 -11°; C7-O8-C9-O10 0°; O8-C9-N11-N12 -1°	0.16
4	H23-N1-C2-O3 -179°; N1-C2-N4-N5 180°; C6-C7-O8-C9 -8°; C7-O8-C9-O10 0°; O8-C9-N11-N12 0°	0.36
5	H23-N1-C2-O3 -2°; N1-C2-N4-N5 -1°; C6-C7-O8-C9 -17°; C7-O8-C9-O10 0°; O8-C9-N11-N12 -1°	0.53

**O=C(Nc1nc(Cl)cs1)[C@H]1Cc2nnncc21**

conformer	shape	energy above the lowest (kcal/mol)
1	O1-C2-N3-C4 0°; C2-N3-C4-N5 180°; O1-C2-C10-C11 88°	0.00
2	O1-C2-N3-C4 0°; C2-N3-C4-N5 180°; O1-C2-C10-C11 -129°	0.10
3	O1-C2-N3-C4 0°; C2-N3-C4-N5 -180°; O1-C2-C10-C11 -114°	0.13
4	O1-C2-N3-C4 1°; C2-N3-C4-N5 179°; O1-C2-C10-C11 -102°	0.16
5	O1-C2-N3-C4 178°; C2-N3-C4-N5 7°; O1-C2-C10-C11 3°	2.14

**CC(C)(CN)CN**

conformer	shape	energy above the lowest (kcal/mol)
1	C1-C2-C4-N5 -170°; C2-C4-N5-H16 80°; C1-C2-C6-N7 70°; C2-C6-N7-H20 -68°	0.00
2	C1-C2-C4-N5 -68°; C2-C4-N5-H16 -175°; C1-C2-C6-N7 172°; C2-C6-N7-H20 -66°	0.72
3	C1-C2-C4-N5 -60°; C2-C4-N5-H16 74°; C1-C2-C6-N7 -61°; C2-C6-N7-H20 -79°	1.20
4	C1-C2-C4-N5 -180°; C2-C4-N5-H16 58°; C1-C2-C6-N7 61°; C2-C6-N7-H20 -60°	1.46
5	C1-C2-C4-N5 60°; C2-C4-N5-H16 -57°; C1-C2-C6-N7 -63°; C2-C6-N7-H20 -77°	1.51